Geometry of CN(C)/N=C/C=C/S(C)(=O)=O, C6H12N2O2S, computed (isolated molecules, Å, at the energy minimum):

23
CN(C)/N=C/C=C/S(C)(=O)=O C6H12N2O2S
H -3.0503 -1.0203 -3.3043
C 0.3022 -0.2197 0.4526
C -2.8364 0.0434 -3.3598
H 0.5220 -1.8390 2.6230
H 1.8462 0.9465 4.3399
O -0.8434 1.6963 -3.2551
H -0.1691 1.3962 -0.9087
N 0.6666 0.6213 1.3662
H -3.2850 0.5844 -2.5321
H 2.1753 -1.5309 2.0506
C 1.3996 -1.2082 2.7560
H -3.1749 0.4462 -4.3120
C 1.8849 1.1487 3.2720
H 1.4890 2.1391 3.0744
H 2.9271 1.1095 2.9389
O -0.5250 -0.4966 -4.3900
C -0.1750 0.3188 -0.7985
N 1.0590 0.1848 2.5712
H 1.7638 -1.3384 3.7707
H -0.6161 -1.5257 -1.7955
H 0.3240 -1.2978 0.5827
C -0.5983 -0.4439 -1.8157
S -1.0860 0.2852 -3.3265

Rotational constants (GHz): 2.934, 0.315, 0.306